Distorted molecules, calculated positions (Å) and forces (eV/Å, ±0.009). Atoms in the order of the SMILES, hydrogens last

## C=C(C)C[C@@H](CCl)OC(C)=O

Energy above the relaxed shape: 0.248 eV

atom x y z Fx Fy Fz
C1 0.456 1.910 -2.508 -0.002 0.027 -0.002
C2 0.326 0.658 -2.067 -0.006 -0.040 0.013
C3 1.115 -0.479 -2.649 -0.007 0.011 0.008
C4 -0.630 0.321 -0.954 -0.013 -0.024 -0.021
C5 0.082 -0.105 0.319 0.073 -0.027 0.035
C6 0.996 0.955 0.901 -0.016 -0.004 0.017
Cl7 0.118 2.453 1.318 0.004 -0.004 -0.004
O8 -0.949 -0.461 1.252 -0.271 -0.121 0.282
C9 -0.580 -1.262 2.270 -0.066 -0.535 0.778
C10 -1.715 -1.591 3.240 -2.030 3.681 -4.448
O11 0.539 -1.688 2.412 0.181 0.064 -0.159
H12 1.139 2.154 -3.310 -0.001 0.000 -0.007
H13 -0.119 2.718 -2.075 0.007 -0.001 0.000
H14 1.730 -0.144 -3.481 0.004 0.002 -0.004
H15 1.772 -0.933 -1.905 -0.006 -0.002 -0.005
H16 0.447 -1.266 -3.006 0.005 0.002 0.004
H17 -1.266 1.176 -0.729 -0.007 0.014 0.004
H18 -1.277 -0.506 -1.258 0.006 0.012 0.005
H19 0.703 -0.986 0.146 -0.011 0.012 0.001
H20 1.465 0.595 1.810 -0.005 0.006 -0.014
H21 1.754 1.224 0.171 0.003 0.000 0.001
H22 -2.116 -0.602 3.579 0.362 -0.916 0.077
H23 -1.421 -2.192 3.980 1.123 -2.202 2.683
H24 -2.546 -2.002 2.609 0.672 0.048 0.757

## COC/C=C/C=C\C=C\C(F)(F)F

Energy above the relaxed shape: 2.711 eV

atom x y z Fx Fy Fz
C1 3.709 0.156 -1.897 0.017 0.004 0.039
O2 2.339 0.107 -1.567 -0.039 0.014 -0.040
C3 1.534 0.163 -2.716 0.043 -0.031 0.030
C4 0.091 0.124 -2.346 -0.023 0.007 -0.025
C5 -0.368 0.051 -1.091 0.004 0.000 0.046
C6 -1.785 0.018 -0.790 0.139 0.005 -0.023
C7 -2.341 -0.054 0.437 -0.154 -0.025 0.256
C8 -1.605 -0.111 1.684 0.531 0.013 0.082
C9 -2.210 -0.186 2.874 -3.755 0.015 -1.508
C10 -1.862 -0.255 4.209 10.746 0.171 0.948
F11 -1.750 -1.364 4.841 -2.598 -0.818 0.900
F12 -0.139 -0.209 3.996 -1.285 0.012 -0.537
F13 -1.793 0.780 4.962 -2.619 0.583 0.956
H14 4.268 0.112 -0.968 -0.014 0.005 -0.008
H15 3.993 -0.690 -2.528 0.001 -0.018 -0.017
H16 3.953 1.084 -2.422 0.003 0.007 -0.001
H17 1.766 -0.680 -3.382 -0.012 0.012 -0.003
H18 1.745 1.080 -3.284 -0.009 0.004 -0.001
H19 -0.606 0.162 -3.177 -0.008 -0.001 -0.005
H20 0.351 0.015 -0.284 0.005 -0.001 0.013
H21 -2.452 0.056 -1.644 -0.010 -0.002 0.012
H22 -3.420 -0.072 0.514 -0.031 0.003 -0.011
H23 -0.525 -0.090 1.652 -0.009 -0.014 0.177
H24 -3.287 -0.210 2.976 -0.924 0.057 -1.276

## CN(C)CC(=O)N(C)CC(=O)O

Energy above the relaxed shape: 0.248 eV

atom x y z Fx Fy Fz
C1 -1.636 1.658 1.336 0.010 0.023 -0.029
N2 -0.615 1.097 0.471 -0.016 0.007 -0.004
C3 -0.333 1.997 -0.638 -0.027 -0.004 -0.008
C4 0.595 0.819 1.226 0.048 0.038 0.000
C5 1.620 0.050 0.404 -0.217 0.031 0.129
O6 2.733 0.512 0.209 0.023 0.003 -0.009
N7 1.234 -1.166 -0.080 0.915 0.344 -0.161
C8 2.190 -1.842 -0.987 -5.311 -3.052 -0.216
C9 -0.087 -1.701 0.096 0.203 -0.149 -0.206
C10 -1.050 -1.289 -0.996 -0.029 0.003 -0.009
O11 -0.751 -0.828 -2.063 0.021 0.000 -0.011
O12 -2.317 -1.584 -0.644 0.007 -0.003 0.007
H13 -1.876 0.951 2.130 -0.005 -0.011 0.014
H14 -1.320 2.606 1.797 -0.005 -0.011 -0.002
H15 -2.538 1.844 0.755 0.003 -0.001 0.013
H16 0.030 2.974 -0.289 0.009 0.007 0.004
H17 0.417 1.559 -1.293 0.008 -0.006 -0.001
H18 -1.242 2.145 -1.218 0.009 0.000 0.007
H19 0.328 0.237 2.112 -0.005 0.000 0.007
H20 1.101 1.733 1.564 -0.013 -0.013 -0.001
H21 3.078 -1.386 -0.987 3.211 1.719 0.065
H22 2.230 -2.910 -0.648 0.379 0.868 -0.252
H23 1.700 -1.878 -1.995 0.741 0.212 0.648
H24 -0.027 -2.792 0.081 -0.001 -0.018 -0.004
H25 -0.517 -1.420 1.052 0.036 0.017 0.018
H26 -2.871 -1.346 -1.398 0.003 0.000 0.003

## CC#CCC(=O)/N=C/c1ccccc1

Energy above the relaxed shape: 0.506 eV

atom x y z Fx Fy Fz
C1 1.975 1.217 -3.346 -1.226 -0.240 0.084
C2 0.792 0.348 -3.210 0.284 -0.088 0.243
C3 -0.168 -0.368 -3.057 -0.387 -0.279 -0.202
C4 -1.339 -1.262 -2.877 0.696 0.928 -2.886
C5 -1.358 -1.823 -1.556 -1.376 -3.799 3.266
O6 -1.583 -3.038 -1.330 0.705 2.711 -0.722
N7 -1.288 -0.910 -0.472 0.090 0.228 -1.043
C8 -0.410 -1.140 0.412 0.302 -0.393 0.920
C9 -0.228 -0.266 1.592 -1.008 0.936 -0.280
C10 0.697 -0.607 2.563 0.999 -1.948 -1.594
C11 0.929 0.199 3.646 0.948 -0.307 1.799
C12 0.201 1.343 3.819 -0.732 0.704 -0.033
C13 -0.773 1.695 2.859 0.375 0.898 1.219
C14 -1.003 0.948 1.764 1.975 -2.931 -0.162
H15 1.825 1.795 -4.249 0.415 0.193 -0.137
H16 2.878 0.635 -3.376 0.382 -0.175 -0.200
H17 2.017 1.883 -2.495 0.085 0.221 0.110
H18 -2.244 -0.686 -3.073 -0.113 0.143 0.341
H19 -1.366 -2.057 -3.657 0.272 0.383 0.761
H20 0.208 -2.062 0.368 -0.114 0.578 -0.031
H21 1.319 -1.541 2.386 -0.879 1.222 0.406
H22 1.652 -0.122 4.423 -0.478 0.335 -0.680
H23 0.325 1.968 4.701 0.079 -0.134 -0.227
H24 -1.349 2.591 2.979 -0.130 0.343 0.250
H25 -1.721 1.183 1.054 -1.161 0.472 -1.202

## C/N=C(\CCl)OC(F)(F)F

Energy above the relaxed shape: 1.908 eV

atom x y z Fx Fy Fz
C1 -1.784 -0.559 -0.961 -0.115 -0.007 0.004
N2 -0.511 -0.735 -0.298 -0.033 0.473 -0.399
C3 0.217 0.250 -0.042 1.025 -1.849 1.789
C4 0.187 1.664 -0.068 -6.393 2.060 -6.554
Cl5 -0.934 2.479 0.940 -0.280 0.394 1.418
O6 1.414 0.103 0.639 0.980 -1.585 0.572
C7 1.757 -1.117 1.142 0.246 0.011 -0.029
F8 1.956 -2.019 0.195 -0.005 -0.070 -0.026
F9 2.899 -0.939 1.790 0.041 -0.043 0.054
F10 0.863 -1.584 1.997 -0.034 -0.004 0.010
H11 -1.784 -1.155 -1.872 0.017 0.002 0.021
H12 -2.559 -0.957 -0.310 -0.015 -0.004 0.012
H13 -2.040 0.474 -1.205 0.059 0.036 0.011
H14 0.987 2.208 -0.387 2.611 1.081 0.259
H15 -0.506 1.845 -1.281 1.895 -0.493 2.858

## C#CCOP(OC)OC

Energy above the relaxed shape: 0.481 eV

atom x y z Fx Fy Fz
C1 -0.887 -3.167 -1.005 0.903 -2.537 -0.244
C2 -1.268 -2.045 -0.907 -0.327 0.531 -0.033
C3 -1.745 -0.696 -0.830 0.561 1.386 0.179
O4 -0.859 0.100 0.001 -1.088 -0.647 0.313
P5 0.279 0.985 -0.724 0.648 0.349 -0.070
O6 0.776 1.758 0.617 -0.818 0.671 0.097
C7 -0.130 2.796 1.083 1.418 -1.819 2.331
O8 1.508 -0.024 -0.824 0.066 -0.605 -0.073
C9 1.913 -0.816 0.300 5.220 1.660 -0.686
H10 -0.524 -4.192 -1.111 -0.371 1.035 0.139
H11 -1.742 -0.237 -1.831 -0.370 -0.209 0.185
H12 -2.731 -0.656 -0.367 0.043 0.099 -0.173
H13 -0.437 3.389 0.309 -0.878 1.495 -2.083
H14 -0.982 2.355 1.611 0.150 0.014 -0.220
H15 0.444 3.398 1.794 -0.123 -0.134 -0.167
H16 2.677 -1.583 -0.061 -1.312 0.857 0.135
H17 2.565 -0.142 0.993 -1.506 -1.108 -0.898
H18 1.149 -1.273 0.791 -2.219 -1.040 1.266